# Calculated torsional energies (isolated molecules, the rest relaxed at each angle, atoms numbered as in the SMILES, hydrogens last, from a machine-learned potential, ±0.004 eV)

## Nc1ccc(N2C=CCC2)cc1

C4-C5-N6-C7 angle (degrees)  energy (eV)
0                            0.036
15                           0.012
30                           0.001
45                           0.009
60                           0.045
75                           0.095
90                           0.122
105                          0.096
120                          0.050
135                          0.013
150                          0.000
165                          0.010
180                          0.036
195                          0.010
210                          0.000
225                          0.013
240                          0.050
255                          0.096
270                          0.122
285                          0.095
300                          0.045
315                          0.009
330                          0.001
345                          0.012

## O=C1C[C@@H]1C(F)(F)F

C3-C4-C5-F6 angle (degrees)  energy (eV)
0                            0.081
15                           0.115
30                           0.114
45                           0.077
60                           0.029
75                           0.000
90                           0.003
105                          0.035
120                          0.081
135                          0.116
150                          0.114
165                          0.076
180                          0.029
195                          0.000
210                          0.003
225                          0.036
240                          0.082
255                          0.116
270                          0.114
285                          0.078
300                          0.030
315                          0.000
330                          0.003
345                          0.035

## CS(=O)(=O)[C@@H]1COC1=O

C1-S2-C5-C6 angle (degrees)  energy (eV)
0                            0.345
15                           0.285
30                           0.207
45                           0.135
60                           0.091
75                           0.089
90                           0.108
105                          0.118
120                          0.098
135                          0.053
150                          0.007
165                          0.000
180                          0.043
195                          0.112
210                          0.184
225                          0.234
240                          0.241
255                          0.213
270                          0.177
285                          0.161
300                          0.183
315                          0.248
330                          0.319
345                          0.359